# Bond dissociation enthalpies of FC(F)(F)C1CC(c2ccccc2)CO1 (calculated, gas phase, 298.15 K, machine-learned potential, ±0.6 kcal/mol)

bond	radicals formed	bond dissociation enthalpy (kcal/mol)
C-F	fluorine atom ([F]) + F[C](F)C1CC(c2ccccc2)CO1	127.6
C-H	FC(F)(F)C1CC(c2cc[c]cc2)CO1 + hydrogen atom ([H])	113.1
C-H	FC(F)(F)C1CC(c2c[c]ccc2)CO1 + hydrogen atom ([H])	112.8
C-H	FC(F)(F)C1CC(c2[c]cccc2)CO1 + hydrogen atom ([H])	112.1
C-C	FC(F)(F)C1C[CH]CO1 + phenyl radical ([c]1ccccc1)	101.4
C-H	FC(F)(F)C1[CH]C(c2ccccc2)CO1 + hydrogen atom ([H])	98.8
C-H	FC(F)(F)C1CC(c2ccccc2)[CH]O1 + hydrogen atom ([H])	95.0
C-C	F[C](F)F + [CH]1CC(c2ccccc2)CO1	94.9
C-H	FC(F)(F)[C]1CC(c2ccccc2)CO1 + hydrogen atom ([H])	94.9
C-H	FC(F)(F)C1C[C](c2ccccc2)CO1 + hydrogen atom ([H])	86.0